Conformers of C#C/C=C\C=N\C(N)=O (computed, isolated molecules, atoms numbered as in the SMILES, hydrogens last, ±0.004 eV):

| conformer | shape | relative energy (eV) |
| --- | --- | --- |
| 1 | C3-C4-C5-N6 180°; C5-N6-C7-N8 -180°; N6-C7-N8-H14 -2° | 0.000 |
| 2 | C3-C4-C5-N6 0°; C5-N6-C7-N8 -180°; N6-C7-N8-H14 1° | 0.187 |